A relaxed molecule, computed positions (Å). Atoms in no particular order

atom x y z
O1 2.362 -1.095 4.335
C2 -0.225 -1.553 5.079
H3 -1.221 -0.120 -0.061
C4 -1.455 0.478 -2.096
H5 1.085 1.379 -4.177
H6 -0.313 0.831 -5.901
C7 0.569 1.053 -3.288
N8 0.965 -0.312 1.304
H9 2.569 0.205 0.134
C10 0.673 0.354 -0.967
N11 -2.801 -1.860 5.424
H12 -0.493 2.525 -5.374
C13 0.065 -1.097 3.652
H14 -1.818 1.714 -6.238
H15 2.374 0.891 -2.152
C16 -0.814 0.903 -3.268
O17 1.999 -0.505 2.255
C18 -1.013 1.578 -5.523
O19 -1.625 1.139 -4.324
H20 0.151 -0.825 5.795
C21 -1.661 -1.729 5.286
H22 0.282 -2.493 5.290
H23 -2.531 0.370 -2.109
C24 1.550 -0.910 3.474
C25 1.492 0.077 0.205
H26 -0.296 -1.818 2.923
C27 -0.724 0.208 -0.962
C28 1.298 0.776 -2.134
H29 -0.443 -0.162 3.423

Bonds of each atom but hydrogen, with their lengths:
O1: C24 1.198
C2: C13 1.526, H20 1.088, C21 1.461, H22 1.089
C4: C16 1.402, H23 1.081, C27 1.376
C7: H5 1.078, C16 1.391, C28 1.393
N8: O17 1.418, C25 1.279
C10: C25 1.456, C27 1.405, C28 1.389
N11: C21 1.156
C13: C2 1.526, C24 1.507, H26 1.087, H29 1.088
C16: C4 1.402, C7 1.391, O19 1.352
O17: N8 1.418, C24 1.361
C18: H6 1.091, H12 1.091, H14 1.085, O19 1.416
O19: C16 1.352, C18 1.416
C21: C2 1.461, N11 1.156
C24: O1 1.198, C13 1.507, O17 1.361
C25: N8 1.279, H9 1.087, C10 1.456
C27: H3 1.080, C4 1.376, C10 1.405
C28: C7 1.393, C10 1.389, H15 1.082

Double bonds: O1=C24, N8=C25
Triple bond: N11#C21
Aromatic bonds: C4:C16, C4:C27, C7:C16, C7:C28, C10:C27, C10:C28

SMILES: COc1ccc(/C=N/OC(=O)CCC#N)cc1

Atoms in the order of the SMILES: C18, O19, C16, C7, C28, C10, C25, N8, O17, C24, O1, C13, C2, C21, N11, C27, C4